Molecules relaxed and distorted: computed positions (Å); atoms in the order of the SMILES, hydrogens last

**NC(=O)C/N=C/CF**

Relaxed:
15
positions
N -1.51 1.73 -0.75
C -1.54 0.57 -1.44
O -2.42 0.25 -2.21
C -0.34 -0.34 -1.22
N 0.46 0.05 -0.07
C 0.84 -0.87 0.71
C 1.71 -0.55 1.89
F 1.27 -1.28 2.98
H -0.74 1.93 -0.14
H -2.27 2.38 -0.87
H -0.70 -1.37 -1.16
H 0.28 -0.25 -2.12
H 0.57 -1.92 0.57
H 1.66 0.51 2.12
H 2.74 -0.85 1.69

0.28 eV higher:
15
positions
N -1.51 1.73 -0.75
C -1.54 0.57 -1.44
O -2.42 0.25 -2.21
C -0.34 -0.34 -1.22
N 0.46 0.05 -0.07
C 0.82 -0.95 0.70
C 1.71 -0.55 1.89
F 1.27 -1.28 2.98
H -0.74 1.93 -0.14
H -2.27 2.38 -0.87
H -0.70 -1.37 -1.16
H 0.28 -0.25 -2.12
H 0.57 -1.92 0.57
H 1.66 0.51 2.12
H 2.74 -0.85 1.69

**C#CCNC(=O)NC#C**

Relaxed:
15
positions
C -3.38 0.02 -0.51
C -2.43 -0.29 0.16
C -1.27 -0.63 0.96
N -0.05 -0.20 0.29
C 1.14 -0.57 0.79
O 1.29 -1.31 1.74
N 2.25 -0.04 0.12
C 2.18 0.78 -0.94
C 2.06 1.52 -1.88
H -4.23 0.28 -1.10
H -1.34 -0.17 1.95
H -1.22 -1.71 1.12
H -0.11 0.47 -0.46
H 3.14 -0.33 0.49
H 1.98 2.17 -2.71

1.62 eV higher:
15
positions
C -3.40 -0.01 -0.48
C -2.40 -0.29 0.21
C -1.31 -0.66 1.06
N -0.09 -0.20 0.31
C 1.08 -0.53 0.72
O 1.24 -1.25 1.70
N 2.24 0.02 0.13
C 2.15 0.84 -0.92
C 2.10 1.52 -1.87
H -4.25 0.29 -1.17
H -1.36 -0.19 1.84
H -1.23 -1.66 1.08
H -0.08 0.44 -0.51
H 3.12 -0.32 0.47
H 2.00 2.19 -2.65

**C=CCOC/C=C\O**

Relaxed:
18
positions
C 1.98 -0.20 -1.95
C 0.66 -0.40 -2.07
C -0.36 0.12 -1.12
O 0.26 0.80 -0.04
C -0.68 1.26 0.93
C -1.25 0.15 1.77
C -0.60 -0.98 2.06
O 0.64 -1.32 1.64
H 2.39 0.38 -1.14
H 2.66 -0.62 -2.68
H 0.27 -0.98 -2.89
H -1.04 0.82 -1.63
H -0.97 -0.70 -0.74
H -1.48 1.81 0.43
H -0.12 1.97 1.54
H -2.24 0.28 2.18
H -1.04 -1.74 2.69
H 0.93 -0.64 1.01

3.84 eV higher:
18
positions
C 2.07 -0.16 -1.92
C 0.68 -0.40 -2.05
C -0.37 0.18 -1.03
O 0.27 0.77 -0.11
C -0.54 1.23 0.91
C -1.10 0.19 1.73
C -0.58 -1.03 2.17
O 0.67 -1.39 1.68
H 2.40 0.34 -1.22
H 2.66 -0.55 -2.69
H 0.36 -0.92 -2.95
H -0.93 0.79 -1.59
H -0.88 -0.67 -0.77
H -1.51 2.06 0.46
H -0.09 1.94 1.61
H -2.28 0.33 2.20
H -1.05 -1.75 2.65
H 1.00 -0.67 0.97

**N#Cc1ccc(/C=C/C=C\C=C/C=O)cc1**

Relaxed:
27
positions
N 1.53 0.28 6.87
C 1.26 0.44 5.75
C 0.91 0.64 4.38
C 0.64 1.92 3.90
C 0.31 2.11 2.57
C 0.24 1.02 1.68
C -0.11 1.28 0.29
C -0.21 0.37 -0.70
C -0.56 0.74 -2.04
C -0.70 -0.08 -3.11
C -0.49 -1.51 -3.06
C -0.61 -2.37 -4.10
C -0.97 -2.04 -5.48
O -1.22 -0.93 -5.91
C 0.52 -0.26 2.18
C 0.85 -0.45 3.50
H 0.68 2.76 4.58
H 0.09 3.10 2.21
H -0.30 2.32 0.04
H -0.02 -0.67 -0.48
H -0.74 1.80 -2.21
H -0.97 0.34 -4.07
H -0.22 -1.94 -2.11
H -0.43 -3.42 -3.91
H -1.01 -2.91 -6.17
H 0.48 -1.11 1.52
H 1.06 -1.44 3.88

0.57 eV higher:
27
positions
N 1.53 0.27 6.82
C 1.23 0.41 5.75
C 0.91 0.64 4.36
C 0.58 1.89 3.90
C 0.32 2.10 2.60
C 0.24 1.04 1.68
C -0.11 1.27 0.32
C -0.19 0.41 -0.70
C -0.59 0.71 -2.02
C -0.71 -0.08 -3.10
C -0.48 -1.48 -3.07
C -0.65 -2.36 -4.09
C -0.95 -2.06 -5.52
O -1.23 -0.95 -5.93
C 0.53 -0.22 2.16
C 0.82 -0.45 3.52
H 0.68 2.76 4.55
H 0.09 3.11 2.19
H -0.32 2.33 0.04
H -0.03 -0.62 -0.49
H -0.73 1.82 -2.23
H -0.99 0.36 -4.06
H -0.21 -1.92 -2.14
H -0.46 -3.43 -3.90
H -1.04 -2.93 -6.17
H 0.47 -1.14 1.52
H 1.06 -1.43 3.87

**C#CC1=CC(=O)OC1=O**

Relaxed:
11
positions
C -2.36 -0.12 -1.61
C -1.37 -0.09 -0.93
C -0.20 -0.02 -0.14
C 0.55 -1.00 0.38
C 1.66 -0.37 1.13
O 2.55 -0.88 1.74
O 1.52 1.01 1.03
C 0.41 1.29 0.27
O 0.05 2.39 0.03
H -3.24 -0.15 -2.21
H 0.43 -2.06 0.30

2.28 eV higher:
11
positions
C -2.40 -0.05 -1.52
C -1.40 0.05 -0.83
C -0.26 0.09 -0.19
C 0.51 -1.00 0.47
C 1.65 -0.32 1.21
O 2.51 -0.82 1.70
O 1.52 1.01 1.22
C 0.32 1.36 0.34
O 0.04 2.42 0.02
H -3.28 -0.10 -2.22
H 0.39 -1.89 0.29

**O=C(O)[C@@H](S)NCCl**

Relaxed:
14
positions
O -1.08 1.69 1.20
C 0.01 1.49 0.74
O 0.99 2.40 0.73
C 0.44 0.20 0.07
S 1.77 -0.63 1.00
N -0.72 -0.65 -0.09
C -0.63 -1.64 -1.08
Cl -0.44 -0.98 -2.79
H 0.65 3.18 1.17
H 0.90 0.46 -0.88
H 0.99 -0.93 2.05
H -1.57 -0.11 -0.09
H 0.24 -2.26 -0.93
H -1.54 -2.23 -1.11

0.82 eV higher:
14
positions
O -1.11 1.62 1.19
C 0.01 1.55 0.76
O 0.97 2.37 0.80
C 0.43 0.16 0.06
S 1.79 -0.56 1.02
N -0.69 -0.62 -0.15
C -0.73 -1.62 -0.99
Cl -0.42 -1.03 -2.77
H 0.69 3.19 1.19
H 0.98 0.49 -0.86
H 1.01 -0.99 2.03
H -1.58 -0.13 -0.10
H 0.19 -2.20 -0.95
H -1.60 -2.23 -1.15

**O=[N+]([O-])c1ccc(C/C(O)=C/[C@@H]2CO2)cc1**

Relaxed:
27
positions
O -0.10 -3.61 -3.75
N -0.80 -2.62 -3.66
O -1.44 -2.12 -4.58
C -0.90 -1.97 -2.34
C -0.18 -2.51 -1.28
C -0.27 -1.89 -0.05
C -1.07 -0.76 0.14
C -1.15 -0.08 1.47
C -0.14 1.01 1.68
O -0.28 1.55 2.91
C 0.77 1.40 0.77
C 1.77 2.47 0.98
C 2.85 2.36 1.96
O 1.72 3.20 2.22
C -1.79 -0.25 -0.95
C -1.70 -0.85 -2.20
H 0.43 -3.38 -1.44
H 0.28 -2.28 0.79
H -2.14 0.36 1.62
H -1.01 -0.81 2.27
H 0.37 2.27 2.98
H 0.78 0.91 -0.19
H 1.95 3.11 0.12
H 2.91 1.47 2.57
H 3.78 2.90 1.81
H -2.41 0.62 -0.82
H -2.25 -0.48 -3.05

0.60 eV higher:
27
positions
O -0.08 -3.66 -3.74
N -0.79 -2.61 -3.68
O -1.42 -2.13 -4.57
C -0.90 -1.99 -2.37
C -0.19 -2.51 -1.33
C -0.27 -1.89 -0.07
C -1.04 -0.72 0.12
C -1.14 -0.10 1.49
C -0.11 1.03 1.74
O -0.26 1.55 2.93
C 0.78 1.39 0.79
C 1.78 2.52 0.99
C 2.89 2.36 1.94
O 1.72 3.16 2.24
C -1.74 -0.29 -0.94
C -1.71 -0.88 -2.21
H 0.47 -3.40 -1.42
H 0.29 -2.30 0.78
H -2.14 0.40 1.58
H -1.03 -0.84 2.27
H 0.38 2.28 3.02
H 0.78 0.93 -0.20
H 1.95 3.09 0.13
H 2.89 1.49 2.60
H 3.79 2.89 1.83
H -2.40 0.61 -0.79
H -2.25 -0.48 -3.05

**CC(=O)C[C@@H](Br)CCC1CC1**

4.50 eV higher:
26
positions
C -1.08 0.43 -3.91
C -0.94 0.36 -2.35
O -1.32 1.29 -1.68
C -0.35 -1.04 -1.72
C 0.02 -0.82 -0.34
Br 0.28 -2.80 0.20
C 1.18 -0.03 -0.01
C 1.29 0.14 1.36
C 0.42 0.92 2.16
C 0.12 0.79 3.50
C -0.84 0.07 2.77
H -1.79 1.05 -4.27
H -1.63 -0.54 -4.33
H -0.09 0.37 -4.47
H -1.12 -1.71 -2.24
H 0.62 -1.32 -2.44
H -0.94 -0.51 0.10
H 1.01 0.88 -0.57
H 2.05 -0.53 -0.53
H 2.35 0.88 1.58
H 1.53 -0.78 1.86
H 0.12 1.87 1.66
H 0.95 0.40 3.92
H -0.02 1.75 4.16
H -0.68 -0.95 2.79
H -1.82 0.34 2.71

Relaxed:
26
positions
C -1.09 0.33 -3.92
C -0.92 0.28 -2.43
O -1.23 1.21 -1.71
C -0.35 -1.01 -1.87
C -0.03 -0.92 -0.39
Br 0.26 -2.75 0.28
C 1.19 -0.07 -0.10
C 1.46 0.18 1.38
C 0.33 0.88 2.09
C 0.26 0.84 3.58
C -0.74 0.07 2.77
H -1.63 1.23 -4.20
H -1.62 -0.56 -4.27
H -0.11 0.32 -4.40
H -1.10 -1.79 -2.05
H 0.53 -1.30 -2.44
H -0.89 -0.56 0.17
H 1.02 0.89 -0.59
H 2.06 -0.53 -0.57
H 2.37 0.78 1.47
H 1.67 -0.77 1.89
H 0.00 1.80 1.62
H 1.03 0.28 4.10
H -0.07 1.73 4.10
H -0.64 -1.00 2.74
H -1.75 0.44 2.74